## Calculated bond dissociation enthalpy by substituent (isolated molecules, 298.15 K, ±2 kJ/mol)

| substituent | molecule | product | bond dissociation enthalpy (kJ/mol) |
| --- | --- | --- | --- |
| ethyl | CCc1cccc2ccccc12 | CCc1cc[c]c2ccccc12 + [H] | 473.6 |
| amino | Nc1cccc2ccccc12 | Nc1cc[c]c2ccccc12 + [H] | 476.6 |
| vinyl | C=Cc1cccc2ccccc12 | C=Cc1cc[c]c2ccccc12 + [H] | 473.7 |
| aminomethyl | NCc1cccc2ccccc12 | NCc1cc[c]c2ccccc12 + [H] | 473.6 |
| cyano | N#Cc1cccc2ccccc12 | N#Cc1cc[c]c2ccccc12 + [H] | 474.2 |
| carbamoyl | NC(=O)c1cccc2ccccc12 | NC(=O)c1cc[c]c2ccccc12 + [H] | 473.1 |
| fluoro | Fc1cccc2ccccc12 | Fc1cc[c]c2ccccc12 + [H] | 476.6 |
| bromo | Brc1cccc2ccccc12 | Brc1cc[c]c2ccccc12 + [H] | 475.2 |
| methoxycarbonyl | COC(=O)c1cccc2ccccc12 | COC(=O)c1cc[c]c2ccccc12 + [H] | 472.6 |
| dimethylamino | CN(C)c1cccc2ccccc12 | CN(C)c1cc[c]c2ccccc12 + [H] | 475.0 |
| carboxy | O=C(O)c1cccc2ccccc12 | O=C(O)c1cc[c]c2ccccc12 + [H] | 472.6 |
| acetyl | CC(=O)c1cccc2ccccc12 | CC(=O)c1cc[c]c2ccccc12 + [H] | 472.7 |
| methoxy | COc1cccc2ccccc12 | COc1cc[c]c2ccccc12 + [H] | 476.5 |
| tert-butyl | CC(C)(C)c1cccc2ccccc12 | CC(C)(C)c1cc[c]c2ccccc12 + [H] | 473.7 |
| trifluoromethyl | FC(F)(F)c1cccc2ccccc12 | FC(F)(F)c1cc[c]c2ccccc12 + [H] | 474.1 |
| H | c1ccc2ccccc2c1 | [c]1cccc2ccccc12 + [H] | 472.9 |
| nitro | O=[N+]([O-])c1cccc2ccccc12 | O=[N+]([O-])c1cc[c]c2ccccc12 + [H] | 475.0 |
| methylthio | CSc1cccc2ccccc12 | CSc1cc[c]c2ccccc12 + [H] | 473.4 |
| hydroxymethyl | OCc1cccc2ccccc12 | OCc1cc[c]c2ccccc12 + [H] | 473.2 |
| methyl | Cc1cccc2ccccc12 | Cc1cc[c]c2ccccc12 + [H] | 473.8 |
| cyclopropyl | c1ccc2c(C3CC3)cccc2c1 | [c]1ccc(C2CC2)c2ccccc12 + [H] | 473.5 |
| ethynyl | C#Cc1cccc2ccccc12 | C#Cc1cc[c]c2ccccc12 + [H] | 473.8 |
| phenyl | c1ccc(-c2cccc3ccccc23)cc1 | [c]1ccc(-c2ccccc2)c2ccccc12 + [H] | 473.6 |
| methylsulfonyl | CS(=O)(=O)c1cccc2ccccc12 | CS(=O)(=O)c1cc[c]c2ccccc12 + [H] | 473.5 |
| hydroxy | Oc1cccc2ccccc12 | Oc1cc[c]c2ccccc12 + [H] | 476.7 |
| mercapto | Sc1cccc2ccccc12 | Sc1cc[c]c2ccccc12 + [H] | 474.1 |
| acetamido | CC(=O)Nc1cccc2ccccc12 | CC(=O)Nc1cc[c]c2ccccc12 + [H] | 475.6 |
| formyl | O=Cc1cccc2ccccc12 | O=Cc1cc[c]c2ccccc12 + [H] | 472.8 |
| benzyl | c1ccc(Cc2cccc3ccccc23)cc1 | [c]1ccc(Cc2ccccc2)c2ccccc12 + [H] | 473.5 |
| acetoxy | CC(=O)Oc1cccc2ccccc12 | CC(=O)Oc1cc[c]c2ccccc12 + [H] | 475.1 |
| chloro | Clc1cccc2ccccc12 | Clc1cc[c]c2ccccc12 + [H] | 475.5 |
| isopropyl | CC(C)c1cccc2ccccc12 | CC(C)c1cc[c]c2ccccc12 + [H] | 473.6 |

| substituent | molecule | product | bond dissociation enthalpy (kJ/mol) |
| --- | --- | --- | --- |
| methoxycarbonyl | COC(=O)c1cnc(C(C)=O)nc1 | COC(=O)c1[c]nc(C(C)=O)nc1 + [H] | 449.2 |
| ethyl | CCc1cnc(C(C)=O)nc1 | CCc1[c]nc(C(C)=O)nc1 + [H] | 442.1 |
| H | CC(=O)c1ncccn1 | CC(=O)c1n[c]ccn1 + [H] | 445.0 |
| acetyl | CC(=O)c1cnc(C(C)=O)nc1 | CC(=O)c1[c]nc(C(C)=O)nc1 + [H] | 440.3 |
| nitro | CC(=O)c1ncc([N+](=O)[O-])cn1 | CC(=O)c1n[c]c([N+](=O)[O-])cn1 + [H] | 454.6 |
| chloro | CC(=O)c1ncc(Cl)cn1 | CC(=O)c1n[c]c(Cl)cn1 + [H] | 449.8 |
| carboxy | CC(=O)c1ncc(C(=O)O)cn1 | CC(=O)c1n[c]c(C(=O)O)cn1 + [H] | 449.7 |
| methylthio | CSc1cnc(C(C)=O)nc1 | CSc1[c]nc(C(C)=O)nc1 + [H] | 439.9 |
| tert-butyl | CC(=O)c1ncc(C(C)(C)C)cn1 | CC(=O)c1n[c]c(C(C)(C)C)cn1 + [H] | 439.7 |
| trifluoromethyl | CC(=O)c1ncc(C(F)(F)F)cn1 | CC(=O)c1n[c]c(C(F)(F)F)cn1 + [H] | 448.3 |
| hydroxy | CC(=O)c1ncc(O)cn1 | CC(=O)c1n[c]c(O)cn1 + [H] | 438.6 |
| isopropyl | CC(=O)c1ncc(C(C)C)cn1 | CC(=O)c1n[c]c(C(C)C)cn1 + [H] | 442.2 |
| acetoxy | CC(=O)Oc1cnc(C(C)=O)nc1 | CC(=O)Oc1[c]nc(C(C)=O)nc1 + [H] | 447.6 |
| hydroxymethyl | CC(=O)c1ncc(CO)cn1 | CC(=O)c1n[c]c(CO)cn1 + [H] | 440.7 |
| mercapto | CC(=O)c1ncc(S)cn1 | CC(=O)c1n[c]c(S)cn1 + [H] | 443.2 |
| cyano | CC(=O)c1ncc(C#N)cn1 | CC(=O)c1n[c]c(C#N)cn1 + [H] | 450.6 |
| cyclopropyl | CC(=O)c1ncc(C2CC2)cn1 | CC(=O)c1n[c]c(C2CC2)cn1 + [H] | 438.4 |
| formyl | CC(=O)c1ncc(C=O)cn1 | CC(=O)c1n[c]c(C=O)cn1 + [H] | 444.6 |
| fluoro | CC(=O)c1ncc(F)cn1 | CC(=O)c1n[c]c(F)cn1 + [H] | 448.0 |
| acetamido | CC(=O)Nc1cnc(C(C)=O)nc1 | CC(=O)Nc1[c]nc(C(C)=O)nc1 + [H] | 437.6 |
| ethynyl | C#Cc1cnc(C(C)=O)nc1 | C#Cc1[c]nc(C(C)=O)nc1 + [H] | 448.8 |
| methyl | CC(=O)c1ncc(C)cn1 | CC(=O)c1n[c]c(C)cn1 + [H] | 442.2 |
| benzyl | CC(=O)c1ncc(Cc2ccccc2)cn1 | CC(=O)c1n[c]c(Cc2ccccc2)cn1 + [H] | 442.1 |
| bromo | CC(=O)c1ncc(Br)cn1 | CC(=O)c1n[c]c(Br)cn1 + [H] | 449.7 |
| phenyl | CC(=O)c1ncc(-c2ccccc2)cn1 | CC(=O)c1n[c]c(-c2ccccc2)cn1 + [H] | 442.4 |
| methylsulfonyl | CC(=O)c1ncc(S(C)(=O)=O)cn1 | CC(=O)c1n[c]c(S(C)(=O)=O)cn1 + [H] | 448.9 |
| dimethylamino | CC(=O)c1ncc(N(C)C)cn1 | CC(=O)c1n[c]c(N(C)C)cn1 + [H] | 432.2 |
| methoxy | COc1cnc(C(C)=O)nc1 | COc1[c]nc(C(C)=O)nc1 + [H] | 436.9 |
| aminomethyl | CC(=O)c1ncc(CN)cn1 | CC(=O)c1n[c]c(CN)cn1 + [H] | 442.1 |
| amino | CC(=O)c1ncc(N)cn1 | CC(=O)c1n[c]c(N)cn1 + [H] | 439.8 |
| carbamoyl | CC(=O)c1ncc(C(N)=O)cn1 | CC(=O)c1n[c]c(C(N)=O)cn1 + [H] | 434.0 |
| vinyl | C=Cc1cnc(C(C)=O)nc1 | C=Cc1[c]nc(C(C)=O)nc1 + [H] | 439.4 |

| substituent | molecule | product | bond dissociation enthalpy (kJ/mol) |
| --- | --- | --- | --- |
| cyanomethyl | C#CC(O)CCC#N | C#C[CH]O + [CH2]CC#N | 322.0 |
| methyl | C#CC(O)CC | C#C[CH]O + [CH2]C | 313.1 |
| formyl | C#CC(O)CC=O | C#C[CH]O + [CH2]C=O | 287.4 |
| difluoromethyl | C#CC(O)CC(F)F | C#C[CH]O + [CH2]C(F)F | 323.8 |
| acetyl | C#CC(O)CC(C)=O | C#C[CH]O + [CH2]C(C)=O | 295.6 |
| H | C#CC(C)O | C#C[CH]O + [CH3] | 316.4 |
| carboxy | C#CC(O)CC(=O)O | C#C[CH]O + [CH2]C(=O)O | 302.2 |
| methoxymethyl | C#CC(O)CCOC | C#C[CH]O + [CH2]COC | 325.4 |
| 4-(trifluoromethyl)phenyl | C#CC(O)Cc1ccc(C(F)(F)F)cc1 | C#C[CH]O + [CH2]c1ccc(C(F)(F)F)cc1 | 266.5 |